## Calculated vibrations (isolated molecules, harmonic)

### C=CCCOC(=O)/C=C/[S@](C)=O, C8H12O3S

Vibrational wavenumbers, cm⁻¹: 28, 32, 68, 81, 98, 116, 125, 192, 216, 227, 269, 290, 349, 366, 395, 428, 484, 516, 649, 685, 706, 710, 771, 856, 866, 890, 940, 950, 959, 979, 989, 994, 1014, 1032, 1076, 1128, 1163, 1188, 1249, 1265, 1297, 1321, 1330, 1333, 1371, 1417, 1454, 1458, 1473, 1483, 1502, 1669, 1696, 1776, 3033, 3046, 3083, 3092, 3144, 3147, 3154, 3160, 3162, 3183, 3206, 3238
Zero-point energy: 5.181 eV
Entropy at 298.15 K (vibrations below 60 cm^-1 counted as 60): 493.8 J/(mol K)
Rotational constants (GHz): 1.780, 0.329, 0.315

### C=CCCOC(=O)/C=C\[S@](C)=O, C8H12O3S

Vibrational wavenumbers, cm⁻¹: 19, 47, 50, 82, 100, 125, 155, 193, 210, 253, 271, 303, 335, 370, 396, 426, 470, 567, 642, 654, 670, 698, 788, 829, 866, 887, 944, 947, 958, 976, 990, 1000, 1012, 1030, 1074, 1107, 1164, 1189, 1241, 1266, 1305, 1320, 1326, 1368, 1380, 1424, 1459, 1459, 1472, 1487, 1497, 1655, 1698, 1758, 3035, 3052, 3081, 3104, 3139, 3143, 3148, 3156, 3165, 3178, 3204, 3237
Zero-point energy: 5.180 eV
Entropy at 298.15 K (vibrations below 60 cm^-1 counted as 60): 490.9 J/(mol K)
Rotational constants (GHz): 1.608, 0.385, 0.358

### C#CC[C@H]1C(=O)N[C@H]1c1cccs1, C10H9NOS

Vibrational wavenumbers, cm⁻¹: 23, 49, 57, 97, 120, 196, 200, 246, 320, 333, 355, 425, 449, 512, 569, 586, 637, 645, 653, 678, 713, 733, 761, 799, 844, 868, 876, 920, 936, 976, 997, 1006, 1062, 1098, 1139, 1156, 1171, 1194, 1238, 1268, 1279, 1318, 1375, 1385, 1390, 1418, 1475, 1479, 1575, 1854, 2178, 3055, 3065, 3093, 3106, 3209, 3226, 3256, 3464, 3617
Zero-point energy: 4.508 eV
Entropy at 298.15 K (vibrations below 60 cm^-1 counted as 60): 461.2 J/(mol K)
Rotational constants (GHz): 1.052, 0.580, 0.448

### C#CC[C@H]1C(=O)N[C@@H]1c1cccs1, C10H9NOS

Vibrational wavenumbers, cm⁻¹: 30, 42, 64, 79, 120, 173, 200, 265, 303, 336, 352, 420, 464, 518, 556, 596, 642, 651, 653, 678, 703, 713, 761, 771, 841, 870, 881, 918, 938, 975, 995, 1044, 1062, 1100, 1124, 1165, 1188, 1214, 1236, 1255, 1277, 1312, 1347, 1376, 1387, 1415, 1480, 1485, 1582, 1856, 2177, 3044, 3054, 3092, 3109, 3209, 3225, 3255, 3463, 3616
Zero-point energy: 4.504 eV
Entropy at 298.15 K (vibrations below 60 cm^-1 counted as 60): 464.1 J/(mol K)
Rotational constants (GHz): 0.969, 0.572, 0.391

### CCOc1ncsc1F, C5H6FNOS

Vibrational wavenumbers, cm⁻¹: 44, 71, 140, 209, 252, 291, 303, 343, 458, 509, 552, 675, 710, 755, 777, 820, 870, 897, 1036, 1120, 1150, 1187, 1238, 1296, 1307, 1390, 1408, 1432, 1452, 1494, 1508, 1531, 1652, 3053, 3054, 3098, 3134, 3141, 3239
Zero-point energy: 2.951 eV
Entropy at 298.15 K (vibrations below 60 cm^-1 counted as 60): 391.9 J/(mol K)
Rotational constants (GHz): 3.001, 0.876, 0.684

### CCN(C)/C=C/OC(F)(F)F, C6H10F3NO

Vibrational wavenumbers, cm⁻¹: 21, 59, 65, 88, 140, 193, 239, 257, 292, 308, 332, 427, 455, 480, 484, 540, 627, 660, 685, 767, 799, 844, 902, 951, 973, 1085, 1114, 1130, 1151, 1155, 1205, 1252, 1256, 1288, 1301, 1339, 1370, 1390, 1414, 1420, 1460, 1492, 1495, 1500, 1515, 1527, 1718, 2983, 3041, 3048, 3080, 3091, 3121, 3124, 3132, 3184, 3238
Zero-point energy: 4.476 eV
Entropy at 298.15 K (vibrations below 60 cm^-1 counted as 60): 451.6 J/(mol K)
Rotational constants (GHz): 2.654, 0.446, 0.428